Enthalpies of homolysis of CC(C)(Br)CC#N (calculated, gas phase, 298.15 K, from a machine-learned potential, ±0.4 kcal/mol)

| bond | radicals formed | enthalpy of homolysis (kcal/mol) |
| --- | --- | --- |
| C-Br | C[C](C)CC#N + bromine atom, [Br] | 70.2 |
| C-C | C[C](C)Br + [CH2]C#N | 80.9 |
| C-C | methyl radical, [CH3] + C[C](Br)CC#N | 90.1 |
| C-H | CC(C)(Br)[CH]C#N + hydrogen atom, [H] | 92.9 |
| C-H | [CH2]C(C)(Br)CC#N + hydrogen atom, [H] | 100.6 |
| C-C | [CH2]C(C)(C)Br + [C]#N | 118.0 |